# Geometry (calculated, gas phase, Å, at the energy minimum)

## COC(=O)c1ccccc1N(C(=O)OC)C1CCCC1, C15H19NO4

Rotational constants (GHz): 0.465, 0.307, 0.251

39
C15H19NO4
O -0.604 0.643 -2.083
C 3.565 -1.642 -1.640
C -0.644 -1.034 1.116
O 0.978 1.912 0.109
H 0.611 -2.957 -0.629
H 0.236 0.299 2.616
H 2.847 -3.655 -1.414
H -1.811 -2.836 1.426
C 1.804 1.574 -0.890
H 0.052 3.423 1.061
H -1.586 2.466 -2.244
H 4.538 -1.935 -2.008
H 1.692 3.828 0.473
C 1.367 -2.216 -0.852
O -2.165 0.667 -0.452
H -2.151 0.280 3.843
H -0.916 1.744 -3.733
C 3.247 -0.300 -1.506
H -1.131 0.977 1.724
H -3.482 -1.783 2.784
C 2.620 -2.605 -1.304
H 3.959 0.469 -1.770
C -1.094 0.290 -0.877
H -1.292 -1.258 3.795
C 0.758 3.320 0.246
C 2.004 0.101 -1.014
H 0.347 3.727 -0.675
N -0.257 -0.557 -0.219
C 1.043 -0.868 -0.698
H -3.411 -0.305 1.818
C -2.813 -1.100 2.263
C -1.995 -1.792 1.167
H 0.155 -1.717 1.399
H -2.496 -1.770 0.203
H -2.411 1.094 -3.001
O 2.365 2.383 -1.586
C -1.753 -0.483 3.176
C -1.442 1.546 -2.806
C -0.737 0.072 2.182

## C#C[C@H]1CC[C@@H](O)NC[C@H]1B(O)O, C8H14BNO3

Rotational constants (GHz): 1.156, 0.614, 0.476

27
C8H14BNO3
H -0.258 3.471 -1.048
O -0.164 2.811 -0.356
H -0.822 -1.572 0.638
H -2.005 0.615 0.992
C -1.016 0.583 0.514
B -1.005 1.754 -0.560
H 3.383 -0.288 2.106
H 0.163 -1.682 -1.824
H 2.504 -0.934 -0.968
H -0.177 0.094 2.443
C 1.667 -1.279 -0.359
N 1.413 0.653 1.265
H -0.125 1.800 2.038
C 1.850 -0.702 1.041
C -3.101 -1.312 -1.562
C -0.887 -0.814 -0.150
H 1.665 1.273 0.505
H 1.286 -1.312 1.757
H -2.326 0.982 -1.765
H 1.768 -2.363 -0.280
H -3.981 -1.525 -2.118
C 0.013 0.799 1.630
H 0.462 0.017 -1.601
C -2.101 -1.109 -0.917
C 0.354 -0.927 -1.062
O -1.791 1.777 -1.670
O 3.234 -0.808 1.312